Computed reaction energies (gas phase, 298.15 K, ±0.8 kcal/mol):

reaction	type	reaction enthalpy (kcal/mol)
C=CC=C(C(=O)OC(C)=O)c1ccccc1 + [H][H] -> C=CCC(C(=O)OC(C)=O)c1ccccc1	hydrogenation of the C=C bond	-21.4
C=CC=C(C(=O)OC(C)=O)c1ccncc1 + O[N+](=O)[O-] -> C=CC=C(C(=O)OC(C)=O)c1ccnc([N+](=O)[O-])c1 + O	nitration of the aromatic ring with nitric acid	-27.7
C=CC=C(C(=O)OC)c1ccc(Cl)cc1 + O -> C=CC=C(C(=O)O)c1ccc(Cl)cc1 + CO	hydrolysis of the C(=O)-O bond	5.6
C=CC=C(C(=O)OC)c1ccc(OC)cc1 + [H][H] -> CCC=C(C(=O)OC)c1ccc(OC)cc1	hydrogenation of the C=C bond	-26.1